Computed bond lengths and angles (isolated molecules, atoms numbered as in the SMILES, hydrogens last):

**C#C[C@@H]1[C@@H](OCCS[C@@H]2CCCNCC2)CCC[C@@H]1C(N)=O**

| bond | length (Å) |
| --- | --- |
| C1#C2 | 1.208 |
| C2-C3 | 1.463 |
| C3-C4 | 1.537 |
| C4-O5 | 1.419 |
| O5-C6 | 1.418 |
| C6-C7 | 1.514 |
| C7-S8 | 1.809 |
| S8-C9 | 1.824 |
| C9-C10 | 1.544 |
| C10-C11 | 1.530 |
| C11-C12 | 1.525 |
| C12-N13 | 1.459 |
| N13-C14 | 1.462 |
| C14-C15 | 1.529 |
| C4-C16 | 1.518 |
| C16-C17 | 1.524 |
| C17-C18 | 1.526 |
| C18-C19 | 1.532 |
| C19-C20 | 1.521 |
| C20-N21 | 1.364 |
| C20=O22 | 1.218 |
| C19-C3 | 1.546 |
| C15-C9 | 1.527 |

| angle | value (degrees) |
| --- | --- |
| C1-C2-C3 | 178.7 |
| C2-C3-C4 | 112.1 |
| C2-C3-C19 | 111.6 |
| C4-C3-C19 | 112.2 |
| C3-C4-O5 | 108.8 |
| C3-C4-C16 | 109.8 |
| O5-C4-C16 | 108.8 |
| C4-O5-C6 | 114.1 |
| O5-C6-C7 | 107.1 |
| C6-C7-S8 | 113.4 |
| C7-S8-C9 | 103.6 |
| S8-C9-C10 | 113.1 |
| S8-C9-C15 | 112.1 |
| C10-C9-C15 | 115.3 |

**C#C[C@@H]1[C@H](OCCS[C@@H]2CCCNCC2)CCC[C@H]1C(N)=O**

| bond | length (Å) |
| --- | --- |
| C1#C2 | 1.206 |
| C2-C3 | 1.463 |
| C3-C4 | 1.532 |
| C4-O5 | 1.417 |
| O5-C6 | 1.405 |
| C6-C7 | 1.513 |
| C7-S8 | 1.808 |
| S8-C9 | 1.818 |
| C9-C10 | 1.531 |
| C10-C11 | 1.528 |
| C11-C12 | 1.540 |
| C12-N13 | 1.454 |
| N13-C14 | 1.454 |
| C14-C15 | 1.528 |
| C4-C16 | 1.526 |
| C16-C17 | 1.524 |
| C17-C18 | 1.524 |
| C18-C19 | 1.530 |
| C19-C20 | 1.518 |
| C20-N21 | 1.361 |
| C20=O22 | 1.217 |
| C19-C3 | 1.541 |
| C15-C9 | 1.530 |

| angle | value (degrees) |
| --- | --- |
| C1-C2-C3 | 179.2 |
| C2-C3-C4 | 110.9 |
| C2-C3-C19 | 111.6 |
| C4-C3-C19 | 110.3 |
| C3-C4-O5 | 106.2 |
| C3-C4-C16 | 110.2 |
| O5-C4-C16 | 111.4 |
| C4-O5-C6 | 114.5 |
| O5-C6-C7 | 108.4 |
| C6-C7-S8 | 115.0 |
| C7-S8-C9 | 101.2 |
| S8-C9-C10 | 114.4 |
| S8-C9-C15 | 109.0 |
| C10-C9-C15 | 113.1 |

**COC(=O)c1cccc2cc(Br)[nH]c12**

| bond | length (Å) |
| --- | --- |
| C1-O2 | 1.432 |
| O2-C3 | 1.337 |
| C3=O4 | 1.215 |
| C3-C5 | 1.471 |
| C5:C6 | 1.391 |
| C6:C7 | 1.400 |
| C7:C8 | 1.387 |
| C8:C9 | 1.398 |
| C9:C10 | 1.434 |
| C10:C11 | 1.364 |
| C11-Br12 | 1.859 |
| C11:N13 | 1.372 |
| N13:C14 | 1.366 |
| C14:C5 | 1.400 |
| C14:C9 | 1.414 |

| angle | value (degrees) |
| --- | --- |
| C1-O2-C3 | 114.5 |
| O2-C3-O4 | 122.9 |
| O2-C3-C5 | 113.5 |
| O4-C3-C5 | 123.6 |
| C3-C5-C6 | 123.7 |
| C3-C5-C14 | 118.9 |
| C6-C5-C14 | 117.3 |
| C5-C6-C7 | 121.1 |
| C6-C7-C8 | 121.3 |
| C7-C8-C9 | 119.1 |
| C8-C9-C10 | 134.1 |
| C8-C9-C14 | 118.9 |
| C10-C9-C14 | 107.0 |
| C9-C10-C11 | 105.8 |

**CC(=O)CC(=O)CC(=O)CCO**

| bond | length (Å) |
| --- | --- |
| C1-C2 | 1.498 |
| C2=O3 | 1.214 |
| C2-C4 | 1.516 |
| C4-C5 | 1.512 |
| C5=O6 | 1.207 |
| C5-C7 | 1.523 |
| C7-C8 | 1.519 |
| C8=O9 | 1.216 |
| C8-C10 | 1.505 |
| C10-C11 | 1.533 |
| C11-O12 | 1.412 |

| angle | value (degrees) |
| --- | --- |
| C1-C2-O3 | 122.3 |
| C1-C2-C4 | 116.3 |
| O3-C2-C4 | 121.4 |
| C2-C4-C5 | 111.3 |
| C4-C5-O6 | 121.0 |
| C4-C5-C7 | 119.0 |
| O6-C5-C7 | 120.0 |
| C5-C7-C8 | 115.9 |
| C7-C8-O9 | 120.8 |
| C7-C8-C10 | 117.7 |
| O9-C8-C10 | 121.5 |
| C8-C10-C11 | 110.5 |
| C10-C11-O12 | 112.0 |

**CC[C@@H]1CCCC[C@H]2CCC[C@H]21**

| bond | length (Å) |
| --- | --- |
| C1-C2 | 1.524 |
| C2-C3 | 1.536 |
| C3-C4 | 1.536 |
| C4-C5 | 1.524 |
| C5-C6 | 1.522 |
| C6-C7 | 1.526 |
| C7-C8 | 1.526 |
| C8-C9 | 1.541 |
| C9-C10 | 1.522 |
| C10-C11 | 1.523 |
| C11-C12 | 1.537 |
| C12-C3 | 1.530 |
| C12-C8 | 1.567 |

| angle | value (degrees) |
| --- | --- |
| C1-C2-C3 | 114.7 |
| C2-C3-C4 | 110.3 |
| C2-C3-C12 | 111.4 |
| C4-C3-C12 | 112.7 |
| C3-C4-C5 | 114.7 |
| C4-C5-C6 | 115.1 |
| C5-C6-C7 | 114.6 |
| C6-C7-C8 | 115.3 |
| C7-C8-C9 | 110.7 |
| C7-C8-C12 | 118.1 |
| C9-C8-C12 | 105.1 |
| C8-C9-C10 | 105.2 |
| C9-C10-C11 | 101.8 |
| C10-C11-C12 | 104.2 |

**C=CO[C@@H](/C=C/CC(C)=O)CF**

| bond | length (Å) |
| --- | --- |
| C1=C2 | 1.333 |
| C2-O3 | 1.357 |
| O3-C4 | 1.417 |
| C4-C5 | 1.503 |
| C5=C6 | 1.331 |
| C6-C7 | 1.498 |
| C7-C8 | 1.523 |
| C8-C9 | 1.506 |
| C8=O10 | 1.210 |
| C4-C11 | 1.511 |
| C11-F12 | 1.381 |

| angle | value (degrees) |
| --- | --- |
| C1-C2-O3 | 128.2 |
| C2-O3-C4 | 117.5 |
| O3-C4-C5 | 113.1 |
| O3-C4-C11 | 106.3 |
| C5-C4-C11 | 110.0 |
| C4-C5-C6 | 124.1 |
| C5-C6-C7 | 123.5 |
| C6-C7-C8 | 112.5 |
| C7-C8-C9 | 117.1 |
| C7-C8-O10 | 120.8 |
| C9-C8-O10 | 122.1 |
| C4-C11-F12 | 110.2 |